Conformers of C/N=C(/CC#N)Cc1ccc(N)cc1 (calculated, isolated molecules, atoms numbered as in the SMILES, hydrogens last, from a machine-learned potential, ±0.004 eV)

conformer: shape | relative energy (eV)
- 1: N2-C3-C4-C5 -131°; N2-C3-C7-C8 -123°; C3-C7-C8-C9 69°; C10-C11-N12-H24 157° | 0.000
- 2: N2-C3-C4-C5 131°; N2-C3-C7-C8 124°; C3-C7-C8-C9 108°; C10-C11-N12-H24 -26° | 0.001
- 3: N2-C3-C4-C5 -131°; N2-C3-C7-C8 -123°; C3-C7-C8-C9 -111°; C10-C11-N12-H24 156° | 0.001
- 4: N2-C3-C4-C5 -131°; N2-C3-C7-C8 -124°; C3-C7-C8-C9 -114°; C10-C11-N12-H24 26° | 0.003
- 5: N2-C3-C4-C5 -124°; N2-C3-C7-C8 60°; C3-C7-C8-C9 50°; C10-C11-N12-H24 156° | 0.053